## Tautomers (calculated, gas phase, 298.15 K, machine-learned potential, ±0.014 eV)

tautomer A,tautomer B,ΔH (A to B) (eV),ΔG (A to B) (eV)
CS(=O)(=O)CC=S,CS(=O)(=O)C=CS,-0.039,-0.033
CS(=O)(=O)OCC=N,CS(=O)(=O)OC=CN,-0.031,-0.042
CS(=O)CC=N,CS(=O)C=CN,-0.118,-0.084